Calculated electron affinities of radicals (gas phase, 298.15 K, machine-learned potential, ±0.5 kcal/mol):

radical: anion; electron affinity (kcal/mol)
CN(C)N1C=C[N]C=C1: CN(C)N1C=C[N-]C=C1; 20.5
CCC=N[CH]C(C)=O: CCC=N[CH-]C(C)=O; 41.1
[CH2]C(=O)CN=CCC: [CH2-]C(=O)CN=CCC; 45.2